# Reaction energies, calculated (isolated molecules, 298.15 K, ±0.04 eV)

| reaction | type | ΔH (eV) |
| --- | --- | --- |
| COC(=O)C1CCN(C#N)CC1 + chlorine (ClCl) ⇌ N#CN1CCC(C(=O)OCCl)CC1 + hydrogen chloride (Cl) | chlorination of a saturated carbon | -1.226 |
| CC(=O)c1ccncc1SC1(CCO)CCCNC1 + nitric acid (O[N+](=O)[O-]) ⇌ CC(=O)c1c(SC2(CCO)CCCNC2)cncc1[N+](=O)[O-] + water (O) | nitration of the aromatic ring with nitric acid | -1.148 |